Geometry, calculated (isolated molecules, Å, at the energy minimum)

**Nc1csc(N)n1, C3H5N3S**

Rotational constants (GHz): 4.153, 2.030, 1.367

12
Nc1csc(N)n1
H 0.8231 0.5812 2.4212
C 0.6249 0.3508 1.3902
C -0.5619 0.3484 0.7235
N -0.5077 0.0058 -0.6097
S 1.8983 -0.0694 0.2963
H 0.3036 -0.8364 -2.8120
H -1.9113 0.5500 2.2166
N 1.0861 -0.5420 -2.2509
H -2.5575 0.2853 0.7013
C 0.7196 -0.2376 -0.9590
N -1.8072 0.7017 1.2279
H 1.8900 -1.1378 -2.3454

**Nc1csc(O)n1, C3H4N2OS**

Rotational constants (GHz): 4.187, 2.044, 1.375

11
Nc1csc(O)n1
S 1.1509 -0.5508 1.6435
C 0.6904 -1.2370 0.1222
H -1.3763 0.0940 -2.0185
N -0.5712 -0.4893 -1.8584
C -0.0691 -0.3452 -0.5718
H -0.2987 2.5755 1.6437
H -0.7385 -1.4425 -2.1323
O 0.2290 1.8913 2.0711
H 1.0149 -2.2188 -0.1714
N -0.3079 0.8586 0.0593
C 0.2765 0.8642 1.2127

**Nc1nc(Cl)cs1, C3H3ClN2S**

Rotational constants (GHz): 4.115, 1.240, 0.954

10
Nc1nc(Cl)cs1
H 1.2356 1.7759 -1.5380
N -0.1548 -0.2149 -0.9621
Cl -1.4986 -2.5026 -1.0825
C 0.3400 0.6689 -0.1468
H 1.6693 2.1878 0.0359
N 0.9573 1.8204 -0.5713
S 0.0915 0.3483 1.5418
H -1.1420 -1.7742 1.8479
C -0.7620 -1.2058 -0.2377
C -0.7363 -1.1038 1.1129

**O=C(O)c1csc(Cl)n1, C4H2ClNO2S**

Rotational constants (GHz): 2.500, 0.749, 0.576

11
O=C(O)c1csc(Cl)n1
O 0.9669 0.4654 2.4392
C -0.5641 -0.3858 -1.7558
C 1.3117 -0.5926 -0.2599
H 2.2444 -0.7759 0.2446
C 0.1999 0.0059 0.2492
N -0.8710 0.1230 -0.6077
H -1.6589 1.0183 1.1150
S 1.0277 -1.0363 -1.8848
O -1.1100 1.0805 1.9107
C 0.0788 0.5294 1.6360
Cl -1.6253 -0.4319 -3.0865

**O=C(O)c1csc(S)n1, C4H3NO2S2**

Rotational constants (GHz): 2.471, 0.755, 0.578

12
O=C(O)c1csc(S)n1
N -0.2831 0.0817 0.7067
S -0.9638 -2.0601 -0.5275
O 1.2656 2.1961 0.0561
C 0.0608 -0.9581 -1.3410
C 1.1669 1.2664 -0.9041
C 0.3112 0.1077 -0.5357
S -1.9002 -1.4389 2.2689
H -1.5592 -0.3223 2.9215
H 0.7374 1.8944 0.8102
C -0.9850 -1.0044 0.8455
H 0.4270 -1.1288 -2.3382
O 1.7225 1.3662 -1.9623